Proton affinities (calculated, isolated molecules, 298.15 K, ±2 kJ/mol)

CSC(O)C(=O)OCC1CC1

| ion formed | atom | proton affinity (kJ/mol) |
| --- | --- | --- |
| CSC(O)C(=[OH+])OCC1CC1 | O | 852 |
| C[SH+]C(O)C(=O)OCC1CC1 | S | 835 |
| CSC([OH2+])C(=O)OCC1CC1 | O | 816 |
| CSC(O)C(=O)[OH+]CC1CC1 | O | 783 |

CSC(O)C(=O)OCCc1ccccc1

| ion formed | atom | proton affinity (kJ/mol) |
| --- | --- | --- |
| C[SH+]C(O)C(=O)OCCc1ccccc1 | S | 870 |
| CSC(O)C(=[OH+])OCCc1ccccc1 | O | 858 |
| CSC([OH2+])C(=O)OCCc1ccccc1 | O | 815 |
| CSC(O)C(=O)[OH+]CCc1ccccc1 | O | 793 |

CSC(O)C(=O)OCNC(C)=O

| ion formed | atom | proton affinity (kJ/mol) |
| --- | --- | --- |
| CSC(O)C(=O)OCNC(C)=[OH+] | O | 886 |
| C[SH+]C(O)C(=O)OCNC(C)=O | S | 823 |

CSC(O)C(=O)OCS

| ion formed | atom | proton affinity (kJ/mol) |
| --- | --- | --- |
| CSC(O)C(=[OH+])OCS | O | 832 |
| C[SH+]C(O)C(=O)OCS | S | 824 |
| CSC([OH2+])C(=O)OCS | O | 803 |
| CSC(O)C(=O)OC[SH2+] | S | 765 |
| CSC(O)C(=O)[OH+]CS | O | 757 |

CSC(O)C(=O)OCS(C)(=O)=O

| ion formed | atom | proton affinity (kJ/mol) |
| --- | --- | --- |
| C[SH+]C(O)C(=O)OCS(C)(=O)=O | S | 845 |
| CSC(O)C(=[OH+])OCS(C)(=O)=O | O | 822 |
| CSC(O)C(=O)OCS(C)(=O)=[OH+] | O | 815 |

CSCOC(=O)C(C)O

| ion formed | atom | proton affinity (kJ/mol) |
| --- | --- | --- |
| CSCOC(=[OH+])C(C)O | O | 852 |
| C[SH+]COC(=O)C(C)O | S | 811 |
| CSC[OH+]C(=O)C(C)O | O | 781 |